# Electron affinities of radicals (calculated, isolated molecules, 298.15 K, from a machine-learned potential, ±0.02 eV)

radical: anion | electron affinity (eV)
C=C(C)C=CC1C[C]1C#N: C=C(C)C=CC1C[C-]1C#N | 2.043
C=CCC([CH]C=O)C1CCC1: C=CCC([CH-]C=O)C1CCC1 | 1.884
CC(C[S])CCN: CC(C[S-])CCN | 2.174
O=C[C]1CCN=N1: O=C[C-]1CCN=N1 | 2.371